Conformers of Cc1ccc([C@H](C)C=O)cc1, calculated (isolated molecules, atoms numbered as in the SMILES, hydrogens last, from a machine-learned potential, ±0.1 kcal/mol)

conformer: shape, energy above the lowest (kcal/mol)
1: C4-C5-C6-C7 66°; C5-C6-C8-O9 122°, 0.00
2: C4-C5-C6-C7 -154°; C5-C6-C8-O9 -117°, 1.00
3: C4-C5-C6-C7 -113°; C5-C6-C8-O9 4°, 1.94